## Tautomers, computed (isolated molecules, 298.15 K, ±0.5 kcal/mol)

{"tautomer_a": "C#CCCC(=NC)NC(C)=O", "tautomer_b": "C#CCCC(=NC(C)=O)NC", "delta_h_a_to_b_kcal_per_mol": -2.2, "delta_g_a_to_b_kcal_per_mol": -1.7, "b_at_equilibrium": 95}
{"tautomer_a": "C#CCCC(=NC)NC(C)=O", "tautomer_b": "C#CCCC(=NC(=C)O)NC", "delta_h_a_to_b_kcal_per_mol": 18.1, "delta_g_a_to_b_kcal_per_mol": 18.8, "b_at_equilibrium": "<1"}
{"tautomer_a": "C#CCCC(=NC)NC(C)=O", "tautomer_b": "C#CCCC(N=C(C)O)=NC", "delta_h_a_to_b_kcal_per_mol": 3.7, "delta_g_a_to_b_kcal_per_mol": 4.5, "b_at_equilibrium": "<1"}
{"tautomer_a": "C#CCCC(=NC)NC(C)=O", "tautomer_b": "C#CCCC(=NC)NC(=C)O", "delta_h_a_to_b_kcal_per_mol": 18.4, "delta_g_a_to_b_kcal_per_mol": 19.3, "b_at_equilibrium": "<1"}
{"tautomer_a": "CC(C)(C)CNC(=O)NCCc1ccccc1", "tautomer_b": "CC(C)(C)CNC(O)=NCCc1ccccc1", "delta_h_a_to_b_kcal_per_mol": 15.6, "delta_g_a_to_b_kcal_per_mol": 16.3, "b_at_equilibrium": "<1"}
{"tautomer_a": "CC(C)(C)CNC(=O)NCCc1ccccc1", "tautomer_b": "CC(C)(C)CN=C(O)NCCc1ccccc1", "delta_h_a_to_b_kcal_per_mol": 17.4, "delta_g_a_to_b_kcal_per_mol": 17.3, "b_at_equilibrium": "<1"}
{"tautomer_a": "COC(=O)CC=Cc1cccc(O)c1", "tautomer_b": "COC(O)=CC=CC1=CC(=O)CC=C1", "delta_h_a_to_b_kcal_per_mol": 33.9, "delta_g_a_to_b_kcal_per_mol": 33.5, "b_at_equilibrium": "<1"}
{"tautomer_a": "COC(=O)CC=Cc1cccc(O)c1", "tautomer_b": "COC(=O)C=CC=C1C=CCC(O)=C1", "delta_h_a_to_b_kcal_per_mol": 17.8, "delta_g_a_to_b_kcal_per_mol": 17.8, "b_at_equilibrium": "<1"}
{"tautomer_a": "COC(=O)CC=Cc1cccc(O)c1", "tautomer_b": "COC(=O)CC=CC1=CC=CC(=O)C1", "delta_h_a_to_b_kcal_per_mol": 15.0, "delta_g_a_to_b_kcal_per_mol": 14.5, "b_at_equilibrium": "<1"}
{"tautomer_a": "COC(=O)CC=Cc1cccc(O)c1", "tautomer_b": "COC(=O)C=CCC1=CC=CC(=O)C1", "delta_h_a_to_b_kcal_per_mol": 17.8, "delta_g_a_to_b_kcal_per_mol": 17.2, "b_at_equilibrium": "<1"}
{"tautomer_a": "C#CC1CCN(OC(C)=O)C1", "tautomer_b": "C#CC1CCN(OC(=C)O)C1", "delta_h_a_to_b_kcal_per_mol": 22.3, "delta_g_a_to_b_kcal_per_mol": 23.0, "b_at_equilibrium": "<1"}
{"tautomer_a": "CC(=O)NCC(O)CCC(N)=O", "tautomer_b": "C=C(O)NCC(O)CCC(N)=O", "delta_h_a_to_b_kcal_per_mol": 25.9, "delta_g_a_to_b_kcal_per_mol": 26.8, "b_at_equilibrium": "<1"}
{"tautomer_a": "CC(=O)NCC(O)CCC(N)=O", "tautomer_b": "C=C(O)NCC(O)CCC(=N)O", "delta_h_a_to_b_kcal_per_mol": 39.7, "delta_g_a_to_b_kcal_per_mol": 40.2, "b_at_equilibrium": "<1"}
{"tautomer_a": "CC(=O)NCC(O)CCC(N)=O", "tautomer_b": "CC(O)=NCC(O)CC=C(N)O", "delta_h_a_to_b_kcal_per_mol": 34.7, "delta_g_a_to_b_kcal_per_mol": 35.1, "b_at_equilibrium": "<1"}
{"tautomer_a": "CC(=O)NCC(O)CCC(N)=O", "tautomer_b": "CC(O)=NCC(O)CCC(N)=O", "delta_h_a_to_b_kcal_per_mol": 11.7, "delta_g_a_to_b_kcal_per_mol": 12.4, "b_at_equilibrium": "<1"}
{"tautomer_a": "C=CCOCC=CN", "tautomer_b": "C=CCOCCC=N", "delta_h_a_to_b_kcal_per_mol": 0.0, "delta_g_a_to_b_kcal_per_mol": -1.1, "b_at_equilibrium": 86}